Tautomeric equilibria (computed, gas phase, 298.15 K, ±0.02 eV):

| tautomer A | tautomer B | ΔH (A to B) (eV) | ΔG (A to B) (eV) | B at equilibrium (%) |
| --- | --- | --- | --- | --- |
| CC=Cc1cccc(NC(C)=O)c1 | CC=Cc1cccc(N=C(C)O)c1 | 0.456 | 0.481 | <1 |
| CC=Cc1cccc(NC(C)=O)c1 | C=C(O)Nc1cccc(C=CC)c1 | 1.050 | 1.073 | <1 |